**Enthalpies of isomers of C10H10F3NO2S, calculated (gas phase, 298.15 K, ±3 kJ/mol)**

isomer: ΔH relative to the lowest isomer listed (kJ/mol)
C=CCNS(=O)(=O)c1cccc(C(F)(F)F)c1: 138
C=Cc1cccc(S(=O)(=O)NCC(F)(F)F)c1: 120
CS[C@H]1C[C@](C(C)=O)(C(F)(F)F)c2ncoc21: 118
O=Cc1c(SCC(F)(F)F)ccnc1CCO: 102
COC(=O)c1c(N)cc(SC)cc1C(F)(F)F: 15
CS[C@H](Nc1ccc(C(F)(F)F)cc1)C(=O)O: 0